Computed conformers (gas phase, atoms numbered as in the SMILES, hydrogens last, ±0.1 kcal/mol):

**CO[C@H]1CC[C@H]([C@H](Br)O[C@H]2CCCN2)[C@H](C[C@H](O)C(C)(C)C)C1**

conformer	shape	energy above the lowest (kcal/mol)
1	C1-O2-C3-C4 175°; C5-C6-C7-Br8 -75°; C6-C7-O9-C10 -156°; C7-O9-C10-C11 158°; C6-C15-C16-C17 172°; O2 on C3 axial; C7 on C6 axial; C16 on C15 equatorial	0.00
2	C1-O2-C3-C4 68°; C5-C6-C7-Br8 -77°; C6-C7-O9-C10 -158°; C7-O9-C10-C11 82°; C6-C15-C16-C17 167°; O2 on C3 axial; C7 on C6 axial; C16 on C15 equatorial	2.04
3	C1-O2-C3-C4 75°; C5-C6-C7-Br8 177°; C6-C7-O9-C10 -162°; C7-O9-C10-C11 80°; C6-C15-C16-C17 -71°; O2 on C3 equatorial; C7 on C6 equatorial; C16 on C15 axial	2.47
4	C1-O2-C3-C4 163°; C5-C6-C7-Br8 76°; C6-C7-O9-C10 -149°; C7-O9-C10-C11 180°; C6-C15-C16-C17 103°; O2 on C3 equatorial; C7 on C6 equatorial; C16 on C15 axial	5.47
5	C1-O2-C3-C4 66°; C5-C6-C7-Br8 173°; C6-C7-O9-C10 57°; C7-O9-C10-C11 110°; C6-C15-C16-C17 162°	6.23

**CO[C@H]1CC[C@H]([C@@H](Br)O[C@H]2CCCN2)[C@H](C[C@H](O)C(C)(C)C)C1**

conformer	shape	energy above the lowest (kcal/mol)
1	C1-O2-C3-C4 72°; C5-C6-C7-Br8 55°; C6-C7-O9-C10 169°; C7-O9-C10-C11 -172°; C6-C15-C16-C17 56°; O2 on C3 axial; C7 on C6 axial; C16 on C15 equatorial; hydrogen bond O18-H···O9 1.84 Å	0.00
2	C1-O2-C3-C4 166°; C5-C6-C7-Br8 172°; C6-C7-O9-C10 158°; C7-O9-C10-C11 173°; C6-C15-C16-C17 93°; O2 on C3 equatorial; C7 on C6 equatorial; C16 on C15 axial; hydrogen bond O18-H···O9 2.25 Å	6.61
3	C1-O2-C3-C4 68°; C5-C6-C7-Br8 140°; C6-C7-O9-C10 166°; C7-O9-C10-C11 114°; C6-C15-C16-C17 93°; O2 on C3 axial; C7 on C6 axial; C16 on C15 equatorial	8.01
4	C1-O2-C3-C4 71°; C5-C6-C7-Br8 54°; C6-C7-O9-C10 159°; C7-O9-C10-C11 99°; C6-C15-C16-C17 86°; O2 on C3 equatorial; C7 on C6 equatorial; C16 on C15 axial	8.50
5	C1-O2-C3-C4 169°; C5-C6-C7-Br8 43°; C6-C7-O9-C10 -70°; C7-O9-C10-C11 138°; C6-C15-C16-C17 159°; O2 on C3 axial; C7 on C6 axial; C16 on C15 equatorial	10.24

**CO[C@H]1CC[C@](C(C)=O)(S(C)(=O)=O)[C@](F)(NC(F)(F)F)CN1**

conformer	shape	energy above the lowest (kcal/mol)
1	C1-O2-C3-C4 170°; C5-C6-C7-C8 -168°; C5-C6-S10-C11 -41°; C6-C14-N16-C17 -171°; C14-N16-C17-F18 77°; hydrogen bond N16-H···O13 1.94 Å	0.00
2	C1-O2-C3-C4 67°; C5-C6-C7-C8 -168°; C5-C6-S10-C11 -41°; C6-C14-N16-C17 -171°; C14-N16-C17-F18 -164°; hydrogen bond N16-H···O13 1.95 Å	0.89
3	C1-O2-C3-C4 69°; C5-C6-C7-C8 -45°; C5-C6-S10-C11 -161°; C6-C14-N16-C17 163°; C14-N16-C17-F18 165°	2.88
4	C1-O2-C3-C4 67°; C5-C6-C7-C8 -7°; C5-C6-S10-C11 172°; C6-C14-N16-C17 -177°; C14-N16-C17-F18 -44°; hydrogen bond N16-H···O9 1.90 Å	3.00
5	C1-O2-C3-C4 166°; C5-C6-C7-C8 -24°; C5-C6-S10-C11 150°; C6-C14-N16-C17 139°; C14-N16-C17-F18 -72°	4.78

**CO[C@H]1CC[C@@](C(C)=O)(S(C)(=O)=O)[C@@](F)(NC(F)(F)F)CN1**

conformer	shape	energy above the lowest (kcal/mol)
1	C1-O2-C3-C4 169°; C5-C6-C7-C8 -160°; C5-C6-S10-C11 -36°; C6-C14-N16-C17 -151°; C14-N16-C17-F18 -43°; hydrogen bond N16-H···O12 2.26 Å	0.00
2	C1-O2-C3-C4 -66°; C5-C6-C7-C8 -160°; C5-C6-S10-C11 -169°; C6-C14-N16-C17 -166°; C14-N16-C17-F18 77°; hydrogen bond N16-H···O13 1.85 Å	1.26
3	C1-O2-C3-C4 69°; C5-C6-C7-C8 -153°; C5-C6-S10-C11 -32°; C6-C14-N16-C17 -150°; C14-N16-C17-F18 -166°	2.37
4	C1-O2-C3-C4 170°; C5-C6-C7-C8 -57°; C5-C6-S10-C11 -61°; C6-C14-N16-C17 171°; C14-N16-C17-F18 42°; hydrogen bond N16-H···O13 1.87 Å	3.09
5	C1-O2-C3-C4 173°; C5-C6-C7-C8 -93°; C5-C6-S10-C11 -135°; C6-C14-N16-C17 -154°; C14-N16-C17-F18 -163°; hydrogen bond N16-H···O12 2.28 Å	4.81

**CO[C@H]1CC[C@H](C(C)=O)[C@H]1NCc1cc[nH]c1**

conformer	shape	energy above the lowest (kcal/mol)
1	C1-O2-C3-C4 76°; C5-C6-C7-C8 163°; C6-C10-N11-C12 -176°; C10-N11-C12-C13 -179°; N11-C12-C13-C14 -58°	0.00
2	C1-O2-C3-C4 83°; C5-C6-C7-C8 153°; C6-C10-N11-C12 -156°; C10-N11-C12-C13 -55°; N11-C12-C13-C14 100°	0.08
3	C1-O2-C3-C4 79°; C5-C6-C7-C8 166°; C6-C10-N11-C12 -175°; C10-N11-C12-C13 177°; N11-C12-C13-C14 156°	0.17
4	C1-O2-C3-C4 144°; C5-C6-C7-C8 93°; C6-C10-N11-C12 -68°; C10-N11-C12-C13 -75°; N11-C12-C13-C14 -73°	1.65

**CO[C@H]1CC[C@@H](C(C)=O)[C@H]1NCc1cc[nH]c1**

conformer	shape	energy above the lowest (kcal/mol)
1	C1-O2-C3-C4 67°; C5-C6-C7-C8 -168°; C6-C10-N11-C12 -91°; C10-N11-C12-C13 -54°; N11-C12-C13-C14 -42°; hydrogen bond N11-H···O2 2.16 Å	0.00
2	C1-O2-C3-C4 172°; C5-C6-C7-C8 28°; C6-C10-N11-C12 -101°; C10-N11-C12-C13 -175°; N11-C12-C13-C14 69°; hydrogen bond N11-H···O2 2.23 Å	0.08
3	C1-O2-C3-C4 72°; C5-C6-C7-C8 -162°; C6-C10-N11-C12 -165°; C10-N11-C12-C13 -167°; N11-C12-C13-C14 77°	0.85
4	C1-O2-C3-C4 75°; C5-C6-C7-C8 -179°; C6-C10-N11-C12 -57°; C10-N11-C12-C13 -63°; N11-C12-C13-C14 125°	1.44
5	C1-O2-C3-C4 157°; C5-C6-C7-C8 8°; C6-C10-N11-C12 -136°; C10-N11-C12-C13 -67°; N11-C12-C13-C14 -67°; hydrogen bond N11-H···O9 2.05 Å	1.47